Geometry and vibrations (computed, gas phase, Å, at the energy minimum):

**CC[C@@H]1S[C@@](Cl)(C#N)c2nc(CN)n(C)c2[C@@]1(C)C(F)(F)F, C13H16ClF3N4S**

Frequencies (harmonic, cm-1): 36, 46, 57, 68, 92, 101, 123, 126, 145, 150, 162, 184, 190, 196, 234, 242, 256, 267, 281, 291, 299, 307, 309, 332, 344, 349, 364, 389, 403, 459, 464, 486, 496, 507, 540, 571, 594, 640, 668, 687, 710, 730, 747, 770, 802, 825, 859, 870, 912, 931, 968, 1005, 1022, 1062, 1066, 1080, 1086, 1104, 1124, 1141, 1157, 1164, 1181, 1194, 1216, 1235, 1257, 1275, 1296, 1308, 1327, 1344, 1356, 1378, 1411, 1414, 1420, 1423, 1456, 1495, 1498, 1503, 1504, 1510, 1514, 1518, 1530, 1540, 1573, 1607, 1661, 2290, 3038, 3040, 3052, 3060, 3065, 3067, 3081, 3103, 3115, 3144, 3145, 3160, 3176, 3189, 3501, 3588
Zero-point energy: 762 kJ/mol
Entropy at 298.15 K (vibrations below 60 cm^-1 counted as 60): 642.4 J/(mol K)
Rotational constants (GHz): 0.288, 0.255, 0.186

38
CC[C@@H]1S[C@@](Cl)(C#N)c2nc(CN)n(C)c2[C@@]1(C)C(F)(F)F
H -2.63 -0.48 -1.90
C -0.67 1.52 -1.95
H -0.28 0.86 4.12
H -1.54 2.07 2.55
S 1.73 -0.73 -2.25
H -0.21 -4.43 -2.02
C 1.34 -0.07 0.38
C -2.20 -0.14 -0.96
H 1.25 -3.49 -2.32
H 1.48 0.86 4.10
C -0.06 -0.95 -2.00
H -2.76 0.72 -0.63
Cl 2.68 -2.41 0.07
H 1.33 3.13 3.22
C 0.60 1.27 3.61
C 0.16 -3.47 -2.36
F -1.38 2.47 -1.32
C -0.71 0.19 -1.16
N 4.60 0.55 -0.59
N 1.70 0.20 1.67
F -1.21 1.37 -3.17
C 0.65 0.78 2.20
C -1.67 1.48 1.64
C 3.59 -0.02 -0.55
F 0.55 2.01 -2.11
H -0.14 -3.34 -3.40
N 0.50 2.73 3.65
H -2.31 -0.93 -0.22
H -0.08 -2.47 -0.46
N -0.38 0.89 1.31
C 2.31 -0.73 -0.54
H -1.50 -2.45 -1.49
C 0.05 0.33 0.12
H 0.49 3.05 4.60
H -0.44 -0.86 -3.02
H -1.99 2.15 0.85
H -2.42 0.71 1.79
C -0.41 -2.36 -1.49

**CC[C@@H]1S[C@@](Cl)(C#N)c2nc(CN)n(C)c2[C@]1(C)C(F)(F)F, C13H16ClF3N4S**

Frequencies (harmonic, cm-1): 40, 61, 67, 91, 98, 107, 125, 132, 140, 157, 178, 188, 197, 212, 219, 224, 246, 251, 262, 281, 296, 300, 314, 332, 334, 347, 357, 387, 398, 448, 474, 480, 502, 525, 545, 560, 600, 630, 663, 694, 713, 734, 746, 770, 802, 827, 870, 874, 911, 923, 973, 1005, 1022, 1055, 1066, 1069, 1093, 1106, 1123, 1149, 1156, 1161, 1181, 1197, 1215, 1216, 1256, 1268, 1294, 1310, 1326, 1353, 1355, 1390, 1410, 1414, 1420, 1422, 1459, 1498, 1499, 1500, 1503, 1504, 1512, 1514, 1524, 1530, 1575, 1600, 1661, 2290, 3039, 3041, 3050, 3052, 3078, 3078, 3084, 3111, 3127, 3135, 3144, 3158, 3164, 3184, 3501, 3588
Zero-point energy: 762 kJ/mol
Entropy at 298.15 K (vibrations below 60 cm^-1 counted as 60): 638.7 J/(mol K)
Rotational constants (GHz): 0.278, 0.272, 0.171

38
CC[C@@H]1S[C@@](Cl)(C#N)c2nc(CN)n(C)c2[C@]1(C)C(F)(F)F
H -2.70 -0.70 0.69
Cl 2.47 -0.20 -2.65
F 0.78 -0.84 2.42
C 0.30 -2.16 -0.35
H -0.13 -3.16 -0.20
F -1.34 -1.02 2.74
N 0.47 1.96 -1.26
C -0.05 3.88 0.20
H 1.85 -2.45 1.09
H -2.35 -2.43 0.58
N -0.48 0.64 -4.52
F -0.22 -2.75 2.20
H -1.30 2.74 2.03
H 3.57 -3.35 -0.35
H 0.57 4.38 -0.54
H -2.26 -1.42 -0.86
C 0.33 0.61 -1.17
H -0.42 1.38 2.79
H 2.62 -3.03 -1.80
H -2.02 1.14 2.05
H 2.24 -1.24 -0.10
C 0.04 0.26 -3.56
C 1.78 -2.22 0.03
H -1.85 4.25 -0.69
C -0.59 -1.17 0.46
S 0.05 -1.94 -2.13
C -0.22 0.23 0.03
C -1.08 1.68 1.98
C 2.56 -3.27 -0.74
N -1.44 4.35 0.23
C -2.08 -1.45 0.21
C -0.33 -1.43 1.96
H 2.08 -4.25 -0.64
N -0.45 1.43 0.69
H 0.39 4.06 1.18
C 0.00 2.43 -0.13
H -1.47 5.33 0.45
C 0.68 -0.25 -2.34

**CC[C@@H]1S[C@](Cl)(C#N)c2nc(CN)n(C)c2[C@@]1(C)C(F)(F)F, C13H16ClF3N4S**

Frequencies (harmonic, cm-1): 35, 45, 57, 68, 93, 96, 120, 131, 145, 156, 158, 171, 193, 209, 231, 249, 251, 266, 274, 291, 295, 305, 315, 326, 337, 347, 355, 382, 443, 452, 464, 486, 508, 518, 539, 568, 594, 639, 669, 686, 731, 736, 755, 769, 826, 837, 864, 870, 912, 931, 966, 1003, 1017, 1062, 1066, 1077, 1084, 1104, 1117, 1141, 1157, 1160, 1181, 1193, 1215, 1235, 1253, 1273, 1297, 1308, 1325, 1342, 1355, 1374, 1411, 1414, 1423, 1424, 1456, 1497, 1500, 1503, 1504, 1510, 1512, 1519, 1531, 1540, 1571, 1605, 1661, 2278, 3040, 3041, 3048, 3056, 3064, 3068, 3083, 3098, 3116, 3143, 3146, 3158, 3175, 3187, 3501, 3588
Zero-point energy: 762 kJ/mol
Entropy at 298.15 K (vibrations below 60 cm^-1 counted as 60): 642.5 J/(mol K)
Rotational constants (GHz): 0.286, 0.255, 0.188

38
CC[C@@H]1S[C@](Cl)(C#N)c2nc(CN)n(C)c2[C@@]1(C)C(F)(F)F
H -2.41 -4.38 -2.46
C 3.21 -0.12 -0.81
H 0.90 2.10 2.20
H 3.43 2.56 0.25
F -0.81 1.06 3.48
S 2.38 0.40 1.72
N 0.82 -1.89 -1.23
C -1.47 1.69 0.77
H 2.64 3.91 -0.55
H -1.36 1.96 -0.28
H -2.46 1.29 0.93
H 1.30 1.80 -0.80
H -0.36 -3.17 -3.06
F -0.01 -0.87 2.97
C -2.58 -0.85 -0.61
C 2.55 3.20 0.27
C 0.98 1.47 1.31
H 2.55 3.76 1.20
F -2.03 -0.40 2.47
H -1.38 -4.38 -1.21
H -1.81 -2.17 -3.07
C 1.02 -0.98 -0.23
H -2.85 0.06 -1.15
N -1.97 -3.79 -1.77
Cl 3.21 -2.19 0.80
H -2.95 -0.80 0.41
C -0.79 0.11 2.54
C 1.27 2.39 0.11
C 2.39 -0.69 0.27
C -0.48 -1.90 -1.43
N -1.13 -1.03 -0.61
H 0.44 3.09 0.01
C -1.15 -2.77 -2.43
H -1.38 2.60 1.37
H -3.01 -1.72 -1.09
C -0.17 -0.41 0.17
N 3.83 0.38 -1.65
C -0.37 0.70 1.17

**CC[C@@H]1S[C@](Cl)(C#N)c2nc(CN)n(C)c2[C@]1(C)C(F)(F)F, C13H16ClF3N4S**

Frequencies (harmonic, cm-1): 31, 43, 55, 65, 79, 103, 110, 123, 141, 152, 158, 169, 193, 204, 206, 234, 251, 258, 263, 287, 297, 301, 317, 320, 326, 350, 353, 395, 410, 417, 468, 482, 492, 508, 537, 581, 590, 639, 664, 702, 717, 742, 751, 768, 804, 820, 847, 871, 926, 936, 969, 1006, 1027, 1056, 1066, 1084, 1088, 1109, 1128, 1144, 1157, 1164, 1182, 1189, 1214, 1237, 1246, 1270, 1283, 1308, 1330, 1360, 1362, 1393, 1403, 1413, 1422, 1424, 1454, 1494, 1496, 1499, 1505, 1509, 1513, 1520, 1530, 1540, 1573, 1601, 1661, 2293, 3034, 3039, 3043, 3053, 3061, 3067, 3082, 3107, 3120, 3135, 3151, 3153, 3166, 3209, 3501, 3588
Zero-point energy: 761 kJ/mol
Entropy at 298.15 K (vibrations below 60 cm^-1 counted as 60): 649.1 J/(mol K)
Rotational constants (GHz): 0.297, 0.250, 0.170

38
CC[C@@H]1S[C@](Cl)(C#N)c2nc(CN)n(C)c2[C@]1(C)C(F)(F)F
H -1.41 3.46 -0.18
H 1.75 -1.38 -0.55
H -0.03 3.00 -1.22
H 0.70 -2.44 -2.70
H -1.59 2.17 -1.36
C 0.27 0.03 1.55
H -0.16 -3.49 -1.61
H -2.07 4.72 2.49
F -2.37 0.16 -1.45
F -2.16 -1.75 -0.49
H 2.05 -4.25 -0.64
N 0.20 1.10 2.39
H -0.05 3.48 3.16
C -0.15 0.35 0.28
C -0.49 3.46 2.16
C 0.74 -2.88 -1.71
C -0.15 -0.52 -0.96
C 0.73 -1.77 -0.65
H 1.44 0.65 -1.81
N -0.49 1.69 0.36
H 2.89 -3.16 -1.75
C 0.50 0.22 -2.14
H -0.14 1.01 -2.52
H 0.70 -0.46 -2.96
H 0.04 4.19 1.55
S 0.35 -2.61 0.92
C 0.30 -1.61 3.35
H -2.43 3.16 2.72
H 1.97 -4.53 -2.38
F -1.60 -1.51 -2.55
Cl 2.62 -1.12 2.19
N -0.12 -1.92 4.39
C -0.90 2.63 -0.68
C 1.98 -3.76 -1.61
C 0.81 -1.27 2.03
N -1.92 3.79 2.12
C -0.25 2.08 1.65
C -1.58 -0.92 -1.35

**CC[C@@H]1S[C@@H](F)NCC1(C)C, C8H16FNS**

Frequencies (harmonic, cm-1): 69, 78, 101, 184, 201, 212, 220, 246, 287, 296, 334, 344, 361, 393, 428, 452, 506, 531, 650, 679, 709, 771, 822, 863, 904, 908, 922, 957, 973, 1013, 1031, 1043, 1062, 1109, 1136, 1183, 1207, 1229, 1255, 1260, 1304, 1319, 1331, 1336, 1355, 1392, 1404, 1411, 1422, 1430, 1489, 1491, 1496, 1503, 1506, 1511, 1512, 1516, 1518, 2991, 3022, 3029, 3038, 3040, 3047, 3079, 3088, 3100, 3106, 3111, 3115, 3122, 3127, 3139, 3545
Zero-point energy: 621 kJ/mol
Entropy at 298.15 K (vibrations below 60 cm^-1 counted as 60): 448.5 J/(mol K)
Rotational constants (GHz): 1.144, 0.918, 0.644

27
CC[C@@H]1S[C@@H](F)NCC1(C)C
N -1.28 0.78 2.03
H -2.38 -1.32 -1.20
H -0.81 -1.60 -1.93
C 2.77 0.50 -1.50
H -1.40 -2.32 0.94
F -0.48 2.87 1.38
H -1.54 0.01 -2.00
C -1.40 -0.87 -1.37
C -0.47 -1.79 0.75
C -0.17 1.65 2.02
H -2.01 1.22 0.08
H 0.11 1.91 3.03
H 0.23 1.20 -0.87
H 3.31 0.91 -0.64
C -1.75 0.36 0.71
H 0.19 -2.46 0.20
H 1.18 -0.86 -1.96
H -0.00 -1.56 1.71
H -2.03 1.19 2.57
C -0.75 -0.51 -0.04
C 0.53 0.32 -0.30
H 3.48 -0.04 -2.11
S 1.28 0.93 1.25
H 2.39 1.34 -2.08
H 2.02 -1.23 -0.46
C 1.63 -0.41 -1.07
H -2.67 -0.21 0.87

**CC[C@@H]1S[C@H](F)NCC1(C)C, C8H16FNS**

Frequencies (harmonic, cm-1): 73, 86, 109, 182, 194, 213, 261, 282, 291, 300, 310, 357, 369, 398, 415, 424, 511, 527, 624, 676, 695, 780, 828, 841, 909, 927, 928, 951, 972, 999, 1028, 1039, 1062, 1115, 1134, 1194, 1204, 1224, 1249, 1276, 1281, 1319, 1331, 1341, 1373, 1387, 1398, 1412, 1420, 1422, 1478, 1488, 1495, 1501, 1506, 1510, 1511, 1514, 1518, 3025, 3026, 3030, 3037, 3040, 3055, 3079, 3093, 3100, 3104, 3108, 3110, 3114, 3118, 3127, 3574
Zero-point energy: 621 kJ/mol
Entropy at 298.15 K (vibrations below 60 cm^-1 counted as 60): 445.6 J/(mol K)
Rotational constants (GHz): 1.214, 0.845, 0.610

27
CC[C@@H]1S[C@H](F)NCC1(C)C
H 1.17 2.98 -2.48
H -1.79 -1.33 1.09
H -1.25 0.67 2.57
H 0.35 1.54 -3.08
C 0.22 0.23 -0.56
C 0.41 1.70 -0.91
H -0.52 -2.76 -1.98
H -0.55 2.23 -0.83
N -0.26 -2.33 0.02
H 1.92 -0.87 1.31
H 1.06 2.15 -0.16
H 1.12 -0.31 -0.85
H 1.16 -0.15 2.73
C -0.05 -0.05 0.94
H -0.52 1.96 1.63
C 1.01 1.92 -2.29
C -0.70 -1.44 1.09
C -0.98 0.98 1.56
H 1.85 0.88 1.49
F -2.30 -2.66 -1.08
C 1.30 -0.04 1.66
H 1.97 1.41 -2.38
H -0.22 -3.30 0.30
C -0.98 -2.18 -1.18
S -1.12 -0.43 -1.62
H -1.90 1.07 0.98
H -0.41 -1.87 2.04